Proton affinity by substituent (computed, gas phase, 298.15 K, ±0.02 eV)

substituent: molecule, product, proton affinity (eV)
- trifluoromethyl: FC(F)(F)c1cccnn1, FC(F)(F)c1cccn[nH+]1, 9.031
- carboxy: O=C(O)c1cccnn1, O=C(O)c1cccn[nH+]1, 9.258
- ethynyl: C#Cc1cccnn1, C#Cc1cccn[nH+]1, 9.525
- methoxycarbonyl: COC(=O)c1cccnn1, COC(=O)c1cccn[nH+]1, 9.585
- methylthio: CSc1cccnn1, CSc1cccn[nH+]1, 9.647
- hydroxymethyl: OCc1cccnn1, OCc1cccn[nH+]1, 9.737
- tert-butyl: CC(C)(C)c1cccnn1, CC(C)(C)c1cccn[nH+]1, 9.875
- aminomethyl: NCc1cccnn1, NCc1cccn[nH+]1, 10.000